## Geometry and vibrations of C=C/C=C(/S)C(=O)O, C5H6O2S (calculated, isolated molecules, Å, at the energy minimum)

14
C5H6O2S
H -1.28 -2.76 -1.51
H 2.56 -1.44 -0.42
H -1.27 2.72 1.23
H -1.79 0.71 0.14
H 1.25 1.06 0.64
H 0.48 3.16 1.63
C -0.22 2.46 1.21
O 0.84 -2.63 -1.20
C -0.56 -0.84 -0.49
C -0.76 0.37 0.09
C 0.20 1.30 0.66
S -1.98 -1.71 -1.08
O 1.81 -0.86 -0.24
C 0.73 -1.54 -0.68

Harmonic vibrations (cm^-1): 37, 115, 147, 181, 257, 258, 350, 365, 398, 444, 600, 610, 660, 767, 793, 912, 921, 942, 977, 1019, 1028, 1179, 1234, 1321, 1335, 1421, 1457, 1608, 1661, 1770, 2714, 3133, 3149, 3238, 3256, 3767
Zero-point energy: 62.9 kcal/mol
Entropy at 298.15 K (vibrations below 60 cm^-1 counted as 60): 386.5 J/(mol K)
Rotational constants (GHz): 2.360, 1.255, 0.819